Calculated effects of one substituent (gas phase, 298.15 K, machine-learned potential, ±0.03 eV)

Bond dissociation enthalpy:

substituent: molecule, product, bond dissociation enthalpy (eV)
- ethyl: CCc1ccnc(Br)n1, CCc1[c]cnc(Br)n1 + [H], 4.981
- trifluoromethyl: FC(F)(F)c1ccnc(Br)n1, FC(F)(F)c1[c]cnc(Br)n1 + [H], 5.059
- methoxycarbonyl: COC(=O)c1ccnc(Br)n1, COC(=O)c1[c]cnc(Br)n1 + [H], 5.076
- acetyl: CC(=O)c1ccnc(Br)n1, CC(=O)c1[c]cnc(Br)n1 + [H], 5.078
- fluoro: Fc1ccnc(Br)n1, Fc1[c]cnc(Br)n1 + [H], 5.084

- 4-fluorophenyl: C=CCNC(=O)Nc1ccc(F)cc1, C=CC[N]C(=O)Nc1ccc(F)cc1 + [H], 4.379
- ethyl: C=CCNC(=O)NCC, C=CC[N]C(=O)NCC + [H], 4.423
- benzyl: C=CCNC(=O)NCc1ccccc1, C=CC[N]C(=O)NCc1ccccc1 + [H], 4.435
- fluoromethyl: C=CCNC(=O)NCF, C=CC[N]C(=O)NCF + [H], 4.561
- methylsulfonyl: C=CCNC(=O)NS(C)(=O)=O, C=CC[N]C(=O)NS(C)(=O)=O + [H], 4.704

Oxidation of the C(=O)-H group with hydrogen peroxide with OO:

substituent: molecule, product, reaction enthalpy (eV)
- H: CC(=O)OCCCC=O, CC(=O)OCCCC(=O)O + O, -3.847
- trifluoromethoxy: CC(=O)OCC(CC=O)OC(F)(F)F, CC(=O)OCC(CC(=O)O)OC(F)(F)F + O, -3.841
- acetyl: CC(=O)OCC(CC=O)C(C)=O, CC(=O)OCC(CC(=O)O)C(C)=O + O, -3.834
- methoxy: COC(CC=O)COC(C)=O, COC(COC(C)=O)CC(=O)O + O, -3.826
- phenoxy: CC(=O)OCC(CC=O)Oc1ccccc1, CC(=O)OCC(CC(=O)O)Oc1ccccc1 + O, -3.814